Calculated conformers (gas phase, atoms numbered as in the SMILES, hydrogens last, from a machine-learned potential, ±0.004 eV)

CO/C(CS(C)(=O)=O)=N/CC#N:

conformer: shape | energy above the lowest (eV)
- 1: C1-O2-C3-C4 -180°; O2-C3-C4-S5 91°; C3-C4-S5-C6 -61°; C3-N9-C10-C11 -71° | 0.000
- 2: C1-O2-C3-C4 179°; O2-C3-C4-S5 -97°; C3-C4-S5-C6 61°; C3-N9-C10-C11 136° | 0.035
- 3: C1-O2-C3-C4 178°; O2-C3-C4-S5 -94°; C3-C4-S5-C6 177°; C3-N9-C10-C11 65° | 0.052

CO/C(CS(C)(=O)=O)=N\CC#N:

- 1: C1-O2-C3-C4 -5°; O2-C3-C4-S5 93°; C3-C4-S5-C6 72°; C3-N9-C10-C11 -173° | 0.000
- 2: C1-O2-C3-C4 -9°; O2-C3-C4-S5 -84°; C3-C4-S5-C6 -55°; C3-N9-C10-C11 81° | 0.002
- 3: C1-O2-C3-C4 0°; O2-C3-C4-S5 -91°; C3-C4-S5-C6 -72°; C3-N9-C10-C11 -72° | 0.003

CO/C(CS(C)(=O)=O)=N/CC(C)C:

- 1: C1-O2-C3-C4 -179°; O2-C3-C4-S5 88°; C3-C4-S5-C6 -62°; C3-N9-C10-C11 145°; N9-C10-C11-C12 -61° | 0.000
- 2: C1-O2-C3-C4 -179°; O2-C3-C4-S5 89°; C3-C4-S5-C6 -64°; C3-N9-C10-C11 -166°; N9-C10-C11-C12 -175° | 0.011
- 3: C1-O2-C3-C4 179°; O2-C3-C4-S5 -92°; C3-C4-S5-C6 62°; C3-N9-C10-C11 120°; N9-C10-C11-C12 59° | 0.027
- 4: C1-O2-C3-C4 -180°; O2-C3-C4-S5 91°; C3-C4-S5-C6 -57°; C3-N9-C10-C11 -106°; N9-C10-C11-C12 -58° | 0.031